Conformers of C=Cc1c(S(C)(=O)=O)ccc2nc(C(F)(F)S)[nH]c12 (computed, isolated molecules, atoms numbered as in the SMILES, hydrogens last, ±0.1 kcal/mol)

conformer	shape	ΔE (kcal/mol)
1	C1-C2-C3-C4 -138°; C3-C4-S5-C6 70°; N12-C13-C14-F15 150°; C13-C14-S17-H28 -25°	0.00
2	C1-C2-C3-C4 -139°; C3-C4-S5-C6 70°; N12-C13-C14-F15 101°; C13-C14-S17-H28 -177°	0.55
3	C1-C2-C3-C4 60°; C3-C4-S5-C6 61°; N12-C13-C14-F15 88°; C13-C14-S17-H28 31°	3.24
4	C1-C2-C3-C4 60°; C3-C4-S5-C6 61°; N12-C13-C14-F15 159°; C13-C14-S17-H28 -32°	3.35